Computed positions (Å), relaxed molecules. Atoms in the order of the SMILES, hydrogens last

## N#Cc1ccc(CC(=C=O)CO)cc1

atom x y z
N1 -4.210 3.177 1.185
C2 -3.239 2.631 0.867
C3 -2.036 1.954 0.476
C4 -2.013 1.195 -0.694
C5 -0.843 0.545 -1.068
C6 0.306 0.643 -0.285
C7 1.558 -0.102 -0.673
C8 1.660 -1.421 0.064
C9 2.687 -1.676 0.845
O10 3.591 -1.903 1.542
C11 0.583 -2.454 -0.108
O12 0.440 -2.856 -1.464
C13 0.268 1.402 0.885
C14 -0.890 2.059 1.267
H15 -2.904 1.116 -1.299
H16 -0.823 -0.051 -1.970
H17 1.541 -0.301 -1.745
H18 2.436 0.509 -0.467
H19 0.765 -3.310 0.544
H20 -0.382 -2.026 0.160
H21 1.263 -3.265 -1.737
H22 1.155 1.478 1.500
H23 -0.916 2.651 2.171

Double bonds: C8=C9, C9=O10
Triple bond: N1#C2
Aromatic bonds: C3:C4, C3:C14, C4:C5, C5:C6, C6:C13, C13:C14

Angles: N1–C2–C3 180°, C2–C3–C4 120°, C2–C3–C14 120°, C4–C3–C14 120°, C3–C4–C5 120°, C4–C5–C6 121°, C5–C6–C7 120°, C5–C6–C13 119°, C7–C6–C13 120°, C6–C7–C8 111°, C7–C8–C9 121°, C7–C8–C11 120°, C9–C8–C11 120°, C8–C9–O10 180°, C8–C11–O12 112°, C6–C13–C14 121°, C3–C14–C13 120°

## COCc1ccc([N+](=O)[O-])cc1

atom x y z
C1 3.014 2.326 -0.501
O2 2.058 1.440 0.039
C3 1.080 1.107 -0.910
C4 0.071 0.169 -0.313
C5 -1.006 -0.252 -1.096
C6 -1.958 -1.120 -0.588
C7 -1.816 -1.558 0.721
N8 -2.818 -2.478 1.271
O9 -3.730 -2.827 0.537
O10 -2.680 -2.841 2.430
C11 -0.760 -1.159 1.523
C12 0.188 -0.289 0.996
H13 3.733 2.542 0.283
H14 3.530 1.875 -1.353
H15 2.544 3.257 -0.828
H16 1.545 0.635 -1.785
H17 0.571 2.014 -1.264
H18 -1.100 0.104 -2.114
H19 -2.796 -1.454 -1.176
H20 -0.690 -1.526 2.534
H21 1.021 0.039 1.598

Double bond: N8=O9
Aromatic bonds: C4:C5, C4:C12, C5:C6, C6:C7, C7:C11, C11:C12

Angles: C1–O2–C3 111°, O2–C3–C4 110°, C3–C4–C5 119°, C3–C4–C12 122°, C5–C4–C12 120°, C4–C5–C6 121°, C5–C6–C7 118°, C6–C7–N8 119°, C6–C7–C11 122°, N8–C7–C11 119°, C7–N8–O9 118°, C7–N8–O10 118°, O9–N8–O10 125°, C7–C11–C12 119°, C4–C12–C11 120°

## OO[C@H]1CCC[C@@H]1C(F)(F)F

atom x y z
O1 -1.615 2.609 0.100
O2 -0.809 1.682 -0.671
C3 -0.160 0.829 0.272
C4 -1.147 -0.087 0.985
C5 -1.334 -1.244 0.008
C6 0.093 -1.505 -0.475
C7 0.701 -0.099 -0.607
C8 2.153 -0.047 -0.224
F9 2.887 -0.891 -0.957
F10 2.344 -0.377 1.063
F11 2.669 1.177 -0.392
H12 -1.141 3.428 -0.082
H13 0.429 1.445 0.953
H14 -2.059 0.446 1.242
H15 -0.686 -0.447 1.907
H16 -1.792 -2.120 0.461
H17 -1.961 -0.925 -0.825
H18 0.147 -2.062 -1.407
H19 0.637 -2.070 0.285
H20 0.643 0.257 -1.637

Angles: O1–O2–C3 106°, O2–C3–C4 112°, O2–C3–C7 104°, C4–C3–C7 105°, C3–C4–C5 104°, C4–C5–C6 103°, C5–C6–C7 104°, C3–C7–C6 106°, C3–C7–C8 112°, C6–C7–C8 113°, C7–C8–F9 112°, C7–C8–F10 112°, C7–C8–F11 112°, F9–C8–F10 107°, F9–C8–F11 107°, F10–C8–F11 107°